Relaxed molecules: calculated positions (Å); atoms in no particular order

20
C7H9ClO3
O -1.456 -2.345 -0.460
H 1.580 1.221 0.839
O -1.657 -1.040 1.356
Cl 4.463 0.983 -0.003
C -2.746 1.043 -1.171
H -0.499 -0.252 -1.546
H 1.404 -1.527 -0.504
C -1.834 1.593 -0.371
H -3.632 1.614 -1.397
C 1.913 0.248 0.504
C 3.317 -0.138 0.804
C -0.348 -0.216 -0.464
C -1.230 -1.316 0.119
O -0.651 1.059 0.036
C 1.080 -0.555 -0.152
H 3.535 -0.068 1.865
H -1.958 2.577 0.057
H -2.656 0.060 -1.606
H 3.548 -1.138 0.449
H -2.173 -1.806 1.643

SMILES: C=CO[C@@H](/C=C/CCl)C(=O)O

---

21
C5H11NO4
H 3.816 2.407 -0.562
H 2.445 3.341 0.060
C -2.291 -1.865 0.360
H -2.230 -2.597 1.168
C 1.705 0.857 -0.232
O 0.538 -1.235 0.166
H 2.899 3.474 -1.663
H 0.001 0.030 1.707
H -4.143 -1.223 0.823
O -1.636 -0.664 0.792
N -3.655 -1.623 0.036
C 0.740 -0.192 -0.746
H -1.775 -2.261 -0.514
O 2.184 0.895 0.869
C 2.838 2.814 -0.805
O 1.946 1.761 -1.192
H -0.277 -1.730 1.913
H 1.154 -0.622 -1.656
H -3.732 -0.980 -0.738
C -0.328 -0.887 1.222
H -0.199 0.305 -1.008

SMILES: COC(=O)COCOCN

---

21
C9H9FO2
C -0.786 -0.139 -1.745
H -2.213 -0.562 -0.216
C -1.525 0.236 -0.485
H 0.281 -2.957 -2.859
O -0.393 0.644 -2.572
C 1.180 1.847 1.642
C 0.550 -0.252 2.670
H -2.087 1.143 -0.696
H 0.139 2.347 -0.161
C 0.198 -1.880 -2.945
C -0.538 0.473 0.633
O -0.576 -1.463 -1.814
H 1.798 2.732 1.659
H 1.178 -1.413 -2.920
H -0.976 -1.359 1.655
H -0.306 -1.604 -3.868
C 0.250 1.624 0.635
C -0.376 -0.459 1.653
C 1.310 0.900 2.643
H 0.685 -0.966 3.469
F 2.207 1.111 3.622

SMILES: COC(=O)Cc1ccc(F)cc1

---

22
C7H11FO3
C -0.978 -0.807 0.391
H 2.942 -0.511 3.200
H 2.019 0.954 0.208
O -1.744 1.361 1.121
O 1.717 -1.691 1.708
H 0.901 1.054 -1.873
C 0.269 -0.224 -0.275
H -0.892 0.813 -3.400
C -1.943 0.176 0.985
H -0.550 -0.831 -2.819
O 2.565 0.165 2.623
C 1.823 -0.491 1.709
H -0.530 1.642 -1.040
H -1.547 -1.417 -0.314
C -0.045 0.744 -1.419
C -0.891 0.163 -2.526
H -0.685 -1.491 1.194
H 0.673 1.238 1.281
C 1.195 0.458 0.728
F -2.219 0.036 -2.117
H 0.814 -1.073 -0.697
H -2.896 -0.266 1.328

SMILES: O=CC[C@@H](CCF)CC(=O)O

---

27
C10H14O3
H -2.128 0.490 1.019
C 0.395 -1.807 1.630
C 0.091 0.247 -2.255
H -3.074 -1.498 1.655
H 0.912 -1.709 0.676
C -0.986 -1.232 1.541
H 0.989 -1.266 2.366
C -0.590 1.076 2.360
H -1.122 0.912 3.289
O 3.293 1.515 -3.196
O 1.698 0.579 -4.459
H -1.016 -1.059 -1.008
H -0.250 -0.096 -3.224
H 1.660 1.171 -1.189
O -0.303 0.561 0.065
H 2.383 0.758 -5.114
H 0.707 2.514 3.169
H -2.046 -2.993 2.018
C 0.411 1.950 2.296
C -1.075 0.243 1.210
C 1.289 0.821 -2.140
H 0.361 -2.859 1.905
H -1.811 0.477 -1.339
C -2.094 -1.947 1.747
C 2.198 1.016 -3.281
H 0.946 2.118 1.374
C -0.839 0.018 -1.115

SMILES: C=C[C@@H](OC/C=C/C(=O)O)C(=C)C

---

24
C10H10F2OS
O 0.606 -2.848 -0.179
H 1.480 -0.116 -2.857
C -0.748 2.974 -0.337
C -0.943 -1.540 1.536
C -1.507 -0.391 1.138
C 0.415 1.317 -1.629
H -1.489 -2.228 2.172
C 0.105 2.653 -1.384
F 2.516 1.572 -2.645
F 0.780 1.397 -3.949
H 0.895 -2.637 3.354
H -1.942 2.221 1.278
H -1.008 4.005 -0.148
C -1.274 1.969 0.465
C -0.104 0.310 -0.829
H -2.496 -0.171 1.524
H 1.917 -3.627 2.275
C 1.309 0.956 -2.773
C 0.936 -3.179 2.410
H 0.163 -3.943 2.358
H 0.516 3.425 -2.019
S 0.701 -2.027 1.058
H 0.115 -0.724 -1.064
C -0.941 0.630 0.247

SMILES: C[S@@](=O)/C=C\c1cccc(C(F)F)c1